**Geometry (calculated, isolated molecules, Å, at the energy minimum)**

CO[C@](O)(/C=N/O)c1cccc(NO)c1, C9H12N2O4

27
C9H12N2O4
H 1.77 -0.84 -1.77
N -0.91 -2.19 2.57
O -0.01 2.18 0.06
H 0.84 -3.67 1.31
H -2.11 0.96 -1.02
C 0.37 -0.19 -0.29
H -2.46 1.66 -4.25
H -0.34 -2.77 3.17
C 1.17 2.40 0.83
O -1.30 -1.08 3.37
C 1.23 -1.11 -0.88
C -0.33 -0.52 0.87
H 2.07 -3.08 -0.74
H 2.00 2.68 0.19
C 0.71 -2.70 0.86
H 0.93 3.21 1.51
H 1.43 1.51 1.40
C 0.13 1.17 -0.92
O 1.15 1.46 -1.82
O -2.58 1.45 -3.32
H -0.98 0.20 1.33
N -1.27 1.46 -2.84
H 0.76 1.93 -2.56
C -1.22 1.18 -1.60
C -0.17 -1.78 1.44
H -2.26 -1.16 3.39
C 1.40 -2.36 -0.29

Rotational constants (GHz): 0.838, 0.363, 0.356

CO[C@](O)(C=O)[P@](CC(F)(F)F)n1ncnn1, C6H8F3N4O3P

25
C6H8F3N4O3P
F 2.53 1.56 2.31
N -2.05 -0.21 1.66
C 0.48 -0.87 -1.86
F 1.49 -0.16 3.06
P 0.13 0.80 0.47
C -1.80 -2.30 1.44
O 0.81 1.50 -1.91
F 3.49 -0.37 2.28
C 2.32 0.26 2.10
H -2.16 1.98 -0.56
H 2.45 0.40 -0.00
C -1.99 1.80 -1.62
H -2.01 -3.36 1.51
O -1.33 0.55 -1.82
H -2.95 1.70 -2.13
H -0.17 -1.72 -1.65
H 1.71 -1.09 0.59
N -2.63 -1.34 1.92
O 1.53 -0.96 -2.46
C -0.01 0.50 -1.39
N -0.71 -1.81 0.88
N -0.90 -0.50 1.04
C 1.77 -0.01 0.73
H 1.42 1.05 -2.53
H -1.42 2.61 -2.06

Rotational constants (GHz): 0.510, 0.381, 0.286